# Conformers, calculated (isolated molecules, atoms numbered as in the SMILES, hydrogens last, ±0.1 kcal/mol)

## Cc1ccc(C[C@@H](F)CO)cc1

{"conformer": "1", "shape": "C4-C5-C6-C7 94°; C5-C6-C7-F8 175°; C6-C7-C9-O10 -56°; C7-C9-O10-H23 -60°", "relative_energy_kcal_per_mol": 0.00}
{"conformer": "2", "shape": "C4-C5-C6-C7 104°; C5-C6-C7-F8 174°; C6-C7-C9-O10 -180°; C7-C9-O10-H23 55°", "relative_energy_kcal_per_mol": 0.56}
{"conformer": "3", "shape": "C4-C5-C6-C7 -92°; C5-C6-C7-F8 66°; C6-C7-C9-O10 -179°; C7-C9-O10-H23 56°", "relative_energy_kcal_per_mol": 1.09}
{"conformer": "4", "shape": "C4-C5-C6-C7 73°; C5-C6-C7-F8 -69°; C6-C7-C9-O10 177°; C7-C9-O10-H23 57°", "relative_energy_kcal_per_mol": 1.10}
{"conformer": "5", "shape": "C4-C5-C6-C7 -100°; C5-C6-C7-F8 -66°; C6-C7-C9-O10 61°; C7-C9-O10-H23 -179°", "relative_energy_kcal_per_mol": 2.08}

## N#CC(CO)CO

{"conformer": "1", "shape": "C2-C3-C4-O5 -63°; C3-C4-O5-H11 71°; C2-C3-C6-O7 55°; C3-C6-O7-H14 50°; hydrogen bond O7-H···O5 2.05 Å", "relative_energy_kcal_per_mol": 0.00}
{"conformer": "2", "shape": "C2-C3-C4-O5 180°; C3-C4-O5-H11 -179°; C2-C3-C6-O7 163°; C3-C6-O7-H14 53°; hydrogen bond O7-H···O5 2.01 Å", "relative_energy_kcal_per_mol": 0.26}
{"conformer": "3", "shape": "C2-C3-C4-O5 -60°; C3-C4-O5-H11 70°; C2-C3-C6-O7 -60°; C3-C6-O7-H14 73°", "relative_energy_kcal_per_mol": 0.31}
{"conformer": "4", "shape": "C2-C3-C4-O5 61°; C3-C4-O5-H11 -70°; C2-C3-C6-O7 -61°; C3-C6-O7-H14 69°", "relative_energy_kcal_per_mol": 0.85}
{"conformer": "5", "shape": "C2-C3-C4-O5 -172°; C3-C4-O5-H11 -173°; C2-C3-C6-O7 73°; C3-C6-O7-H14 79°", "relative_energy_kcal_per_mol": 1.58}

## N#C[C@@H](CO)Cc1ccc([N+](=O)[O-])cc1

{"conformer": "1", "shape": "C2-C3-C4-O5 66°; C3-C4-O5-H19 -72°; C2-C3-C6-C7 177°; C3-C6-C7-C8 94°; C9-C10-N11-O12 -180°", "relative_energy_kcal_per_mol": 0.00}
{"conformer": "2", "shape": "C2-C3-C4-O5 -178°; C3-C4-O5-H19 175°; C2-C3-C6-C7 -66°; C3-C6-C7-C8 83°; C9-C10-N11-O12 -1°", "relative_energy_kcal_per_mol": 0.30}
{"conformer": "3", "shape": "C2-C3-C4-O5 62°; C3-C4-O5-H19 -72°; C2-C3-C6-C7 62°; C3-C6-C7-C8 90°; C9-C10-N11-O12 -180°", "relative_energy_kcal_per_mol": 0.52}
{"conformer": "4", "shape": "C2-C3-C4-O5 -175°; C3-C4-O5-H19 178°; C2-C3-C6-C7 66°; C3-C6-C7-C8 86°; C9-C10-N11-O12 179°", "relative_energy_kcal_per_mol": 0.92}

## N#CC[C@@H](Br)CO

{"conformer": "1", "shape": "C2-C3-C4-Br5 174°; C3-C4-C6-O7 -56°; C4-C6-O7-H13 -67°", "relative_energy_kcal_per_mol": 0.00}
{"conformer": "2", "shape": "C2-C3-C4-Br5 -66°; C3-C4-C6-O7 60°; C4-C6-O7-H13 -171°", "relative_energy_kcal_per_mol": 1.11}
{"conformer": "3", "shape": "C2-C3-C4-Br5 -67°; C3-C4-C6-O7 174°; C4-C6-O7-H13 65°", "relative_energy_kcal_per_mol": 1.21}
{"conformer": "4", "shape": "C2-C3-C4-Br5 65°; C3-C4-C6-O7 177°; C4-C6-O7-H13 61°", "relative_energy_kcal_per_mol": 1.47}
{"conformer": "5", "shape": "C2-C3-C4-Br5 176°; C3-C4-C6-O7 -52°; C4-C6-O7-H13 -179°", "relative_energy_kcal_per_mol": 1.73}

## N#CC[C@@H](CN)CO

{"conformer": "1", "shape": "C2-C3-C4-C5 51°; C3-C4-C5-N6 61°; C4-C5-N6-H14 -80°; C3-C4-C7-O8 -56°; C4-C7-O8-H18 -47°; hydrogen bond O8-H···N6 2.00 Å", "relative_energy_kcal_per_mol": 0.00}
{"conformer": "2", "shape": "C2-C3-C4-C5 62°; C3-C4-C5-N6 -176°; C4-C5-N6-H14 -170°; C3-C4-C7-O8 170°; C4-C7-O8-H18 45°; hydrogen bond O8-H···N6 1.96 Å", "relative_energy_kcal_per_mol": 0.94}
{"conformer": "3", "shape": "C2-C3-C4-C5 -43°; C3-C4-C5-N6 80°; C4-C5-N6-H14 -84°; C3-C4-C7-O8 -53°; C4-C7-O8-H18 -60°; hydrogen bond O8-H···N6 2.04 Å", "relative_energy_kcal_per_mol": 1.94}
{"conformer": "4", "shape": "C2-C3-C4-C5 -63°; C3-C4-C5-N6 -61°; C4-C5-N6-H14 -75°; C3-C4-C7-O8 60°; C4-C7-O8-H18 -171°", "relative_energy_kcal_per_mol": 2.07}
{"conformer": "5", "shape": "C2-C3-C4-C5 173°; C3-C4-C5-N6 -62°; C4-C5-N6-H14 -73°; C3-C4-C7-O8 -62°; C4-C7-O8-H18 170°", "relative_energy_kcal_per_mol": 2.12}